Computed conformers (isolated molecules, atoms numbered as in the SMILES, hydrogens last, machine-learned potential, ±0.4 kJ/mol)

N#C[C@H]1C[C@@H]2C[C@](CCO)(NC(=O)C3CCCC3)CC[C@@H]2N1

conformer: shape | energy above the lowest (kJ/mol)
1: C6-C7-C8-C9 178°; C7-C8-C9-O10 71°; C8-C9-O10-H33 -178°; C6-C7-N11-C12 -58°; C7-N11-C12-O13 5°; C4 on C5 equatorial; C8 on C7 axial; N11 on C7 equatorial; N22 on C21 axial; hydrogen bond N11-H···O10 2.01 Å | 0.0
2: C6-C7-C8-C9 -166°; C7-C8-C9-O10 -63°; C8-C9-O10-H33 86°; C6-C7-N11-C12 -160°; C7-N11-C12-O13 -8°; C4 on C5 equatorial; C8 on C7 axial; N11 on C7 equatorial; N22 on C21 axial; hydrogen bond O10-H···O13 1.89 Å | 0.2
3: C6-C7-C8-C9 -180°; C7-C8-C9-O10 69°; C8-C9-O10-H33 179°; C6-C7-N11-C12 -61°; C7-N11-C12-O13 6°; C4 on C5 equatorial; C8 on C7 axial; N11 on C7 equatorial; N22 on C21 axial; hydrogen bond N11-H···O10 2.01 Å | 1.6
4: C6-C7-C8-C9 -74°; C7-C8-C9-O10 66°; C8-C9-O10-H33 174°; C6-C7-N11-C12 -179°; C7-N11-C12-O13 -2°; C4 on C5 equatorial; C8 on C7 axial; N11 on C7 equatorial; N22 on C21 axial | 6.1
5: C6-C7-C8-C9 -56°; C7-C8-C9-O10 -172°; C8-C9-O10-H33 -57°; C6-C7-N11-C12 -175°; C7-N11-C12-O13 -2°; C4 on C5 equatorial; C8 on C7 axial; N11 on C7 equatorial; N22 on C21 axial | 8.5

N#C[C@H]1C[C@H]2C[C@@H](S(=O)(=O)[C@@H]3CCC[C@H]4CCO[C@@H]4C3)O[C@H]2C1

1: C6-C7-S8-O9 -78°; C7-S8-C11-C12 -179° | 0.0
2: C6-C7-S8-O9 -76°; C7-S8-C11-C12 -179° | 4.5
3: C6-C7-S8-O9 -172°; C7-S8-C11-C12 -156° | 5.3
4: C6-C7-S8-O9 -71°; C7-S8-C11-C12 -80° | 6.7
5: C6-C7-S8-O9 -73°; C7-S8-C11-C12 -82° | 8.2

N#C[C@H]1C[C@H]2C[C@@H](S(=O)(=O)[C@@H]3CCC[C@H]4CCO[C@@H]4C3)O[C@@H]2C1

1: C6-C7-S8-O9 -71°; C7-S8-C11-C12 -177° | 0.0
2: C6-C7-S8-O9 60°; C7-S8-C11-C12 -172° | 0.1
3: C6-C7-S8-O9 55°; C7-S8-C11-C12 180° | 1.0
4: C6-C7-S8-O9 55°; C7-S8-C11-C12 -177° | 4.0

N#C[C@H]1C[C@H]2CCC[C@]21NC(=O)c1ncc[nH]1

1: C8-C9-N10-C11 -174°; C9-N10-C11-O12 -1°; N10-C11-C13-N14 -1° | 0.0
2: C8-C9-N10-C11 -70°; C9-N10-C11-O12 -5°; N10-C11-C13-N14 -2° | 8.1
3: C8-C9-N10-C11 -171°; C9-N10-C11-O12 -2°; N10-C11-C13-N14 -1° | 8.4
4: C8-C9-N10-C11 75°; C9-N10-C11-O12 6°; N10-C11-C13-N14 3° | 10.4

N#C[C@H]1C[C@H]2CCC[C@@]21NC(=O)c1ncc[nH]1

1: C8-C9-N10-C11 -69°; C9-N10-C11-O12 5°; N10-C11-C13-N14 -1° | 0.0
2: C8-C9-N10-C11 -76°; C9-N10-C11-O12 -180°; N10-C11-C13-N14 5° | 18.3

N#C[C@H]1C[C@@H]2CCCCCC[C@]2(Br)C1

1: differs in other angles | 0.0
2: differs in other angles | 9.4
3: differs in other angles | 18.1
4: differs in other angles | 32.8